# Computed reaction enthalpies from bond strengths (gas phase, 298.15 K, bond dissociation enthalpies in kJ/mol, ±2 kJ/mol)

CC(=O)NC(O)C=CC(=O)c1ccc(Cl)cc1 + C -> CC=CC(O)NC(C)=O + O=Cc1ccc(Cl)cc1: ΔH 34.3 kJ/mol
  broken: C-C in CC(=O)NC(O)C=CC(=O)c1ccc(Cl)cc1 407.7, C-H in C 438.0
  formed: C-C in CC=CC(O)NC(C)=O 430.3, C-H in O=Cc1ccc(Cl)cc1 381.1

CC(CN)OC(=O)CC1CO1 + O -> CC(CN)OO + O=CCC1CO1: ΔH 353.6 kJ/mol
  broken: O-C in CC(CN)OC(=O)CC1CO1 422.9, O-H in O 496.4
  formed: O-O in CC(CN)OO 191.5, C-H in O=CCC1CO1 374.2

CC(C)(C)C1CC(=O)N(C(=O)O)C1 + Br -> CC(C)(C)Br + O=C(O)N1CCCC1=O: ΔH 9.6 kJ/mol
  broken: C-C in CC(C)(C)C1CC(=O)N(C(=O)O)C1 353.4, Br-H in Br 364.7
  formed: C-Br in CC(C)(C)Br 297.3, C-H in O=C(O)N1CCCC1=O 411.2

CC(C)(CO)CC#N + N -> NO + CC(C)(C)CC#N: ΔH 154.5 kJ/mol
  broken: O-C in CC(C)(CO)CC#N 401.9, N-H in N 448.6
  formed: O-N in NO 265.9, C-H in CC(C)(C)CC#N 430.1